Conformers (calculated, gas phase, atoms numbered as in the SMILES, hydrogens last, ±0.1 kcal/mol):

C=CN(O)[C@H]1CCCN(C(F)(F)F)[C@H]1[C@@H](CO)[N+](=O)[O-]:

{"conformer": "1", "shape": "C1-C2-N3-O4 7°; C2-N3-O4-H24 -96°; C2-N3-C5-C6 46°; C8-N9-C10-F11 -69°; N9-C14-C15-C16 -156°; N3 on C5 equatorial; C10 on N9 axial; C15 on C14 axial", "relative_energy_kcal_per_mol": 0.00}
{"conformer": "2", "shape": "C1-C2-N3-O4 11°; C2-N3-O4-H24 -120°; C2-N3-C5-C6 24°; C8-N9-C10-F11 -72°; N9-C14-C15-C16 76°; N3 on C5 equatorial; C10 on N9 axial; C15 on C14 axial; hydrogen bond O4-H···O19 2.01 Å; hydrogen bond O17-H···O20 2.13 Å", "relative_energy_kcal_per_mol": 0.55}
{"conformer": "3", "shape": "C1-C2-N3-O4 -14°; C2-N3-O4-H24 149°; C2-N3-C5-C6 108°; C8-N9-C10-F11 166°; N9-C14-C15-C16 -59°; N3 on C5 equatorial; C10 on N9 axial; C15 on C14 axial; hydrogen bond O4-H···O20 2.02 Å", "relative_energy_kcal_per_mol": 0.99}
{"conformer": "4", "shape": "C1-C2-N3-O4 119°; C2-N3-O4-H24 60°; C2-N3-C5-C6 61°; C8-N9-C10-F11 -66°; N9-C14-C15-C16 -171°; N3 on C5 equatorial; C10 on N9 axial; C15 on C14 axial", "relative_energy_kcal_per_mol": 1.65}
{"conformer": "5", "shape": "C1-C2-N3-O4 11°; C2-N3-O4-H24 54°; C2-N3-C5-C6 55°; C8-N9-C10-F11 -71°; N9-C14-C15-C16 -170°", "relative_energy_kcal_per_mol": 2.40}

C=CN(O)[C@H]1CCCN(C(F)(F)F)[C@@H]1[C@@H](CO)[N+](=O)[O-]:

{"conformer": "1", "shape": "C1-C2-N3-O4 -12°; C2-N3-O4-H24 120°; C2-N3-C5-C6 76°; C8-N9-C10-F11 42°; N9-C14-C15-C16 58°; N3 on C5 equatorial; C10 on N9 axial; C15 on C14 equatorial; hydrogen bond O4-H···O20 1.96 Å; hydrogen bond O17-H···O20 2.11 Å", "relative_energy_kcal_per_mol": 0.00}
{"conformer": "2", "shape": "C1-C2-N3-O4 -11°; C2-N3-O4-H24 116°; C2-N3-C5-C6 68°; C8-N9-C10-F11 68°; N9-C14-C15-C16 57°; hydrogen bond O4-H···O19 2.26 Å", "relative_energy_kcal_per_mol": 0.86}
{"conformer": "3", "shape": "C1-C2-N3-O4 11°; C2-N3-O4-H24 -117°; C2-N3-C5-C6 165°; C8-N9-C10-F11 63°; N9-C14-C15-C16 53°", "relative_energy_kcal_per_mol": 2.88}
{"conformer": "4", "shape": "C1-C2-N3-O4 -12°; C2-N3-O4-H24 -51°; C2-N3-C5-C6 73°; C8-N9-C10-F11 -49°; N9-C14-C15-C16 178°", "relative_energy_kcal_per_mol": 3.14}
{"conformer": "5", "shape": "C1-C2-N3-O4 -16°; C2-N3-O4-H24 112°; C2-N3-C5-C6 150°; C8-N9-C10-F11 55°; N9-C14-C15-C16 135°; N3 on C5 axial; C10 on N9 axial; C15 on C14 axial; hydrogen bond O17-H···O20 2.18 Å", "relative_energy_kcal_per_mol": 4.88}

Nc1ccc(C/C=C\OC(F)(F)F)cc1:

{"conformer": "1", "shape": "H16-N1-C2-C3 -156°; C4-C5-C6-C7 -113°; C5-C6-C7-C8 -119°; C7-C8-O9-C10 175°; C8-O9-C10-F11 -60°", "relative_energy_kcal_per_mol": 0.00}
{"conformer": "2", "shape": "H16-N1-C2-C3 -155°; C4-C5-C6-C7 -112°; C5-C6-C7-C8 -118°; C7-C8-O9-C10 -179°; C8-O9-C10-F11 -60°", "relative_energy_kcal_per_mol": 0.01}
{"conformer": "3", "shape": "H16-N1-C2-C3 -28°; C4-C5-C6-C7 65°; C5-C6-C7-C8 -114°; C7-C8-O9-C10 -178°; C8-O9-C10-F11 -60°", "relative_energy_kcal_per_mol": 0.02}
{"conformer": "4", "shape": "H16-N1-C2-C3 -155°; C4-C5-C6-C7 120°; C5-C6-C7-C8 112°; C7-C8-O9-C10 -171°; C8-O9-C10-F11 -62°", "relative_energy_kcal_per_mol": 0.04}
{"conformer": "5", "shape": "H16-N1-C2-C3 -26°; C4-C5-C6-C7 59°; C5-C6-C7-C8 -124°; C7-C8-O9-C10 164°; C8-O9-C10-F11 179°", "relative_energy_kcal_per_mol": 0.05}

C=CC(CN)CN:

{"conformer": "1", "shape": "C1-C2-C3-C4 -119°; C2-C3-C4-N5 63°; C3-C4-N5-H14 62°; C2-C3-C6-N7 -63°; C3-C6-N7-H18 55°", "relative_energy_kcal_per_mol": 0.00}
{"conformer": "2", "shape": "C1-C2-C3-C4 -123°; C2-C3-C4-N5 174°; C3-C4-N5-H14 -57°; C2-C3-C6-N7 -67°; C3-C6-N7-H18 178°", "relative_energy_kcal_per_mol": 0.68}
{"conformer": "3", "shape": "C1-C2-C3-C4 116°; C2-C3-C4-N5 -178°; C3-C4-N5-H14 62°; C2-C3-C6-N7 162°; C3-C6-N7-H18 67°; hydrogen bond N7-H···N5 2.25 Å", "relative_energy_kcal_per_mol": 0.75}
{"conformer": "4", "shape": "C1-C2-C3-C4 -126°; C2-C3-C4-N5 171°; C3-C4-N5-H14 169°; C2-C3-C6-N7 55°; C3-C6-N7-H18 -80°", "relative_energy_kcal_per_mol": 1.10}
{"conformer": "5", "shape": "C1-C2-C3-C4 -118°; C2-C3-C4-N5 -59°; C3-C4-N5-H14 -166°; C2-C3-C6-N7 -67°; C3-C6-N7-H18 176°", "relative_energy_kcal_per_mol": 1.13}

19
C=CC(CN)CN conformer 1, 0.00 kcal/mol
C 1.2484 0.1349 -1.8678
C 0.3167 -0.3908 -1.0730
C -0.0627 0.1254 0.2778
C 0.2009 -0.9366 1.3534
N 1.5882 -1.3445 1.5274
C -1.5398 0.5405 0.2999
N -1.9134 1.6290 -0.5928
H 1.4724 -0.2911 -2.8353
H 1.8113 1.0087 -1.5658
H -0.2297 -1.2691 -1.4100
H 0.5485 1.0069 0.5036
H -0.3871 -1.8278 1.1199
H -0.1643 -0.5673 2.3133
H 2.1468 -0.5529 1.8200
H 1.9724 -1.6473 0.6411
H -1.8111 0.8298 1.3166
H -2.1529 -0.3289 0.0498
H -1.6315 1.4101 -1.5401
H -1.4131 2.4711 -0.3382

19
C=CC(CN)CN conformer 2, 0.68 kcal/mol
C 0.2455 -0.0954 -2.5296
C 0.7158 -0.0367 -1.2841
C -0.1119 0.2292 -0.0643
C 0.4406 1.4527 0.6819
N -0.3368 1.9347 1.8156
C -0.1336 -1.0061 0.8305
N -0.8490 -2.0947 0.1743
H 0.8966 -0.2885 -3.3702
H -0.8064 0.0539 -2.7351
H 1.7775 -0.1953 -1.1108
H -1.1406 0.4370 -0.3739
H 1.4497 1.2283 1.0369
H 0.5386 2.2745 -0.0280
H -1.2792 2.1614 1.5256
H -0.4141 1.2265 2.5320
H -0.6624 -0.7743 1.7560
H 0.9027 -1.2544 1.1004
H -0.8342 -2.9283 0.7455
H -0.3987 -2.3247 -0.7026

19
C=CC(CN)CN conformer 3, 0.75 kcal/mol
C 1.3484 2.4205 -0.4083
C 1.3009 1.0929 -0.3148
C 0.0644 0.3073 0.0054
C -0.2927 -0.5600 -1.2026
N -1.5243 -1.3243 -0.9874
C 0.2766 -0.5071 1.2844
N -0.9903 -0.9489 1.8600
H 0.4628 3.0223 -0.2500
H 2.2675 2.9386 -0.6409
H 2.2084 0.5179 -0.4782
H -0.7558 1.0069 0.1938
H -0.3387 0.0867 -2.0856
H 0.5173 -1.2742 -1.3698
H -2.2994 -0.6869 -0.8520
H -1.7398 -1.8694 -1.8113
H 0.7702 0.1336 2.0163
H 0.9695 -1.3302 1.0578
H -1.4183 -1.6212 1.2361
H -0.8268 -1.4047 2.7470

19
C=CC(CN)CN conformer 4, 1.10 kcal/mol
C 1.7595 -0.5077 -1.9359
C 1.2770 -0.3751 -0.7009
C -0.0904 0.1396 -0.3681
C 0.0016 1.3064 0.6146
N -1.3051 1.9471 0.7648
C -0.9820 -0.9747 0.1893
N -0.3560 -1.6192 1.3457
H 2.7521 -0.8952 -2.1148
H 1.1706 -0.2310 -2.8011
H 1.8988 -0.6575 0.1432
H -0.5557 0.5015 -1.2914
H 0.3004 0.9112 1.5854
H 0.7844 1.9941 0.2773
H -1.2911 2.5978 1.5377
H -1.5249 2.4866 -0.0625
H -1.2111 -1.6767 -0.6190
H -1.9152 -0.5214 0.5192
H 0.3345 -2.2933 1.0438
H -1.0475 -2.1324 1.8728

O=N[C@H](CBr)C1CC1:

{"conformer": "1", "shape": "O1-N2-C3-C4 -137°; N2-C3-C4-Br5 68°; N2-C3-C6-C7 -83°", "relative_energy_kcal_per_mol": 0.00}
{"conformer": "2", "shape": "O1-N2-C3-C4 -132°; N2-C3-C4-Br5 177°; N2-C3-C6-C7 -75°", "relative_energy_kcal_per_mol": 0.79}
{"conformer": "3", "shape": "O1-N2-C3-C4 22°; N2-C3-C4-Br5 68°; N2-C3-C6-C7 -147°", "relative_energy_kcal_per_mol": 0.86}
{"conformer": "4", "shape": "O1-N2-C3-C4 4°; N2-C3-C4-Br5 170°; N2-C3-C6-C7 -29°", "relative_energy_kcal_per_mol": 1.89}
{"conformer": "5", "shape": "O1-N2-C3-C4 15°; N2-C3-C4-Br5 157°; N2-C3-C6-C7 70°", "relative_energy_kcal_per_mol": 2.41}

16
O=N[C@H](CBr)C1CC1 conformer 1, 0.00 kcal/mol
O 1.2068 -2.3415 -0.7727
N 0.1651 -1.7744 -0.9862
C -0.1914 -0.7822 0.0732
C -1.6624 -0.9195 0.3814
Br -2.0509 -2.6150 1.2452
C 0.1070 0.5773 -0.5037
C 1.5167 1.0879 -0.4432
C 0.4636 1.6890 0.4439
H 0.4291 -0.9727 0.9512
H -1.9868 -0.1418 1.0646
H -2.2566 -0.8941 -0.5272
H -0.4748 0.8405 -1.3768
H 2.2521 0.4440 0.0164
H 1.8764 1.6718 -1.2754
H 0.1058 2.6799 0.2127
H 0.5002 1.4507 1.4967

16
O=N[C@H](CBr)C1CC1 conformer 2, 0.79 kcal/mol
O 1.3645 -1.0980 -2.1451
N 0.2256 -1.0388 -1.7519
C 0.1251 -0.7878 -0.2771
C -0.8611 -1.8134 0.2450
Br -1.0345 -1.7046 2.1732
C -0.3380 0.6345 -0.1292
C 0.6543 1.7372 -0.3773
C 0.1774 1.4580 1.0167
H 1.1165 -0.9230 0.1599
H -0.5348 -2.8262 0.0301
H -1.8522 -1.6523 -0.1675
H -1.3572 0.8142 -0.4443
H 0.2997 2.6265 -0.8733
H 1.6616 1.4417 -0.6329
H -0.5081 2.1539 1.4739
H 0.8614 0.9780 1.6996

16
O=N[C@H](CBr)C1CC1 conformer 3, 0.86 kcal/mol
O -0.5133 1.4109 2.3611
N 0.0569 1.5664 1.3116
C -0.4294 0.6525 0.2157
C -1.8139 0.1001 0.4360
Br -3.1684 1.4882 0.3182
C 0.5931 -0.4517 0.1329
C 0.8755 -1.0771 -1.2050
C 1.9005 -0.1915 -0.5585
H -0.3830 1.2572 -0.6915
H -2.0550 -0.6269 -0.3317
H -1.9157 -0.3412 1.4216
H 0.6170 -1.1026 0.9974
H 1.0638 -2.1389 -1.2325
H 0.3366 -0.6859 -2.0556
H 2.0513 0.7938 -0.9723
H 2.7840 -0.6534 -0.1474

16
O=N[C@H](CBr)C1CC1 conformer 4, 1.89 kcal/mol
O -1.7640 -1.1246 -1.4239
N -1.5955 -0.1165 -0.7809
C -0.1959 0.4161 -0.8261
C 0.6865 -0.3817 -1.7611
Br 2.3822 0.5287 -2.0244
C 0.3333 0.4763 0.5890
C -0.5681 0.6867 1.7693
C 0.0776 -0.6557 1.5438
H -0.3281 1.4354 -1.2020
H 0.9191 -1.3616 -1.3581
H 0.2459 -0.4862 -2.7458
H 1.3083 0.9380 0.6453
H -0.1902 1.2994 2.5726
H -1.6286 0.7612 1.5903
H -0.5642 -1.4605 1.2146
H 0.8816 -0.9550 2.1975

C[C@H]1C[C@H]2OCC[C@H]2N[C@@H]1Cc1cccc2c[nH]cc12:

{"conformer": "1", "shape": "N9-C10-C11-C12 68°; C10-C11-C12-C13 -106°", "relative_energy_kcal_per_mol": 0.00}
{"conformer": "2", "shape": "N9-C10-C11-C12 58°; C10-C11-C12-C13 -104°; C1 on C2 axial; O5 on C4 axial; C7 on C8 equatorial; C11 on C10 axial", "relative_energy_kcal_per_mol": 0.21}
{"conformer": "3", "shape": "N9-C10-C11-C12 62°; C10-C11-C12-C13 -103°; C1 on C2 axial; O5 on C4 axial; C7 on C8 equatorial; C11 on C10 axial", "relative_energy_kcal_per_mol": 0.22}
{"conformer": "4", "shape": "N9-C10-C11-C12 -65°; C10-C11-C12-C13 -96°", "relative_energy_kcal_per_mol": 1.21}
{"conformer": "5", "shape": "N9-C10-C11-C12 175°; C10-C11-C12-C13 109°; C1 on C2 axial; O5 on C4 axial; C7 on C8 equatorial; C11 on C10 axial", "relative_energy_kcal_per_mol": 1.60}